# Calculated conformers of Cc1ccc(F)c(OC/N=N/[C@H]2CC[C@H](C)[C@H](CN)C2)n1 (gas phase, atoms numbered as in the SMILES, hydrogens last, machine-learned potential, ±0.004 eV)

conformer: shape | energy above the lowest (eV)
1: C5-C7-O8-C9 174°; C7-O8-C9-N10 -73°; O8-C9-N10-N11 2°; N10-N11-C12-C13 124°; C15-C17-C18-N19 -178°; N11 on C12 equatorial; C16 on C15 equatorial; C18 on C17 axial | 0.000
2: C5-C7-O8-C9 173°; C7-O8-C9-N10 -79°; O8-C9-N10-N11 -149°; N10-N11-C12-C13 129°; C15-C17-C18-N19 -179°; N11 on C12 equatorial; C16 on C15 equatorial; C18 on C17 axial | 0.083
3: C5-C7-O8-C9 180°; C7-O8-C9-N10 -73°; O8-C9-N10-N11 149°; N10-N11-C12-C13 99°; C15-C17-C18-N19 167°; N11 on C12 axial; C16 on C15 axial; C18 on C17 equatorial | 0.105
4: C5-C7-O8-C9 179°; C7-O8-C9-N10 174°; O8-C9-N10-N11 136°; N10-N11-C12-C13 124°; C15-C17-C18-N19 -179°; N11 on C12 equatorial; C16 on C15 equatorial; C18 on C17 axial | 0.117
5: C5-C7-O8-C9 -179°; C7-O8-C9-N10 71°; O8-C9-N10-N11 -167°; N10-N11-C12-C13 -122°; C15-C17-C18-N19 180°; N11 on C12 equatorial; C16 on C15 equatorial; C18 on C17 axial | 0.128